**Bond strengths, calculated (gas phase, 298.15 K, machine-learned potential, ±0.5 kcal/mol)**

COc1ccc(O)s1:

| bond | radicals formed | bond dissociation enthalpy (kcal/mol) |
| --- | --- | --- |
| C-H | COc1[c]cc(O)s1 + hydrogen atom, [H] | 116.1 |
| C-H | COc1c[c]c(O)s1 + hydrogen atom, [H] | 116.0 |
| C-O | COc1cc[c]s1 + hydroxyl radical, [OH] | 109.8 |
| C-O | methoxy radical, C[O] + Oc1cc[c]s1 | 101.7 |
| C-H | [CH2]Oc1ccc(O)s1 + hydrogen atom, [H] | 98.1 |
| O-H | COc1ccc([O])s1 + hydrogen atom, [H] | 64.7 |
| C-O | methyl radical, [CH3] + [O]c1ccc(O)s1 | 43.5 |

COc1ccc(OC)s1:

| bond | radicals formed | bond dissociation enthalpy (kcal/mol) |
| --- | --- | --- |
| C-H | COc1[c]cc(OC)s1 + hydrogen atom, [H] | 115.9 |
| C-O | methoxy radical, C[O] + COc1cc[c]s1 | 101.8 |
| C-H | [CH2]Oc1ccc(OC)s1 + hydrogen atom, [H] | 98.1 |
| C-O | methyl radical, [CH3] + COc1ccc([O])s1 | 43.8 |

COc1ccc(S)s1:

| bond | radicals formed | bond dissociation enthalpy (kcal/mol) |
| --- | --- | --- |
| C-H | COc1[c]cc(S)s1 + hydrogen atom, [H] | 116.0 |
| C-H | COc1c[c]c(S)s1 + hydrogen atom, [H] | 115.7 |
| C-O | methoxy radical, C[O] + Sc1cc[c]s1 | 102.1 |
| C-H | [CH2]Oc1ccc(S)s1 + hydrogen atom, [H] | 98.3 |
| C-S | COc1cc[c]s1 + sulfanyl radical, [SH] | 92.6 |
| S-H | COc1ccc([S])s1 + hydrogen atom, [H] | 71.4 |
| C-O | methyl radical, [CH3] + [O]c1ccc(S)s1 | 47.5 |

COc1ccc(SC)s1:

| bond | radicals formed | bond dissociation enthalpy (kcal/mol) |
| --- | --- | --- |
| C-H | COc1[c]cc(SC)s1 + hydrogen atom, [H] | 115.9 |
| C-H | COc1c[c]c(SC)s1 + hydrogen atom, [H] | 115.5 |
| C-O | methoxy radical, C[O] + CSc1cc[c]s1 | 101.8 |
| C-H | [CH2]Oc1ccc(SC)s1 + hydrogen atom, [H] | 98.3 |
| C-H | [CH2]Sc1ccc(OC)s1 + hydrogen atom, [H] | 94.8 |
| C-S | COc1cc[c]s1 + C[S] | 91.6 |
| C-S | COc1ccc([S])s1 + methyl radical, [CH3] | 58.6 |
| C-O | methyl radical, [CH3] + CSc1ccc([O])s1 | 46.0 |

CS(=O)(=O)c1ccc(-c2ccccc2)s1:

| bond | radicals formed | bond dissociation enthalpy (kcal/mol) |
| --- | --- | --- |
| C-C | CS(=O)(=O)c1cc[c]s1 + phenyl radical, [c]1ccccc1 | 123.5 |
| C-H | CS(=O)(=O)c1[c]cc(-c2ccccc2)s1 + hydrogen atom, [H] | 117.2 |
| C-H | CS(=O)(=O)c1c[c]c(-c2ccccc2)s1 + hydrogen atom, [H] | 115.5 |
| C-H | CS(=O)(=O)c1ccc(-c2cc[c]cc2)s1 + hydrogen atom, [H] | 113.2 |
| C-H | CS(=O)(=O)c1ccc(-c2c[c]ccc2)s1 + hydrogen atom, [H] | 112.9 |
| C-H | CS(=O)(=O)c1ccc(-c2[c]cccc2)s1 + hydrogen atom, [H] | 112.8 |
| C-H | [CH2]S(=O)(=O)c1ccc(-c2ccccc2)s1 + hydrogen atom, [H] | 103.7 |
| C-S | C[S](=O)=O + [c]1ccc(-c2ccccc2)s1 | 86.5 |
| C-S | methyl radical, [CH3] + O=[S](=O)c1ccc(-c2ccccc2)s1 | 72.3 |

CS(=O)(=O)c1ccc(C(N)=O)s1:

| bond | radicals formed | bond dissociation enthalpy (kcal/mol) |
| --- | --- | --- |
| C-H | CS(=O)(=O)c1[c]cc(C(N)=O)s1 + hydrogen atom, [H] | 117.4 |
| C-H | CS(=O)(=O)c1c[c]c(C(N)=O)s1 + hydrogen atom, [H] | 114.8 |
| N-H | CS(=O)(=O)c1ccc(C([NH])=O)s1 + hydrogen atom, [H] | 111.2 |
| C-C | CS(=O)(=O)c1cc[c]s1 + N[C]=O | 104.5 |
| C-H | [CH2]S(=O)(=O)c1ccc(C(N)=O)s1 + hydrogen atom, [H] | 104.0 |
| C-N | CS(=O)(=O)c1ccc([C]=O)s1 + amino radical, [NH2] | 98.2 |
| C-S | C[S](=O)=O + NC(=O)c1cc[c]s1 | 85.1 |
| C-S | methyl radical, [CH3] + NC(=O)c1ccc([S](=O)=O)s1 | 72.9 |

CS(=O)(=O)c1ccc(CN)s1:

| bond | radicals formed | bond dissociation enthalpy (kcal/mol) |
| --- | --- | --- |
| C-H | CS(=O)(=O)c1[c]cc(CN)s1 + hydrogen atom, [H] | 117.0 |
| C-H | CS(=O)(=O)c1c[c]c(CN)s1 + hydrogen atom, [H] | 115.7 |
| C-H | [CH2]S(=O)(=O)c1ccc(CN)s1 + hydrogen atom, [H] | 103.8 |
| N-H | CS(=O)(=O)c1ccc(C[NH])s1 + hydrogen atom, [H] | 102.1 |
| C-C | CS(=O)(=O)c1cc[c]s1 + [CH2]N | 101.0 |
| C-S | C[S](=O)=O + NCc1cc[c]s1 | 86.6 |
| C-H | CS(=O)(=O)c1ccc([CH]N)s1 + hydrogen atom, [H] | 77.2 |
| C-S | methyl radical, [CH3] + NCc1ccc([S](=O)=O)s1 | 72.2 |
| C-N | [CH2]c1ccc(S(C)(=O)=O)s1 + amino radical, [NH2] | 71.1 |

CS(=O)(=O)c1ccc(Cc2ccccc2)s1:

| bond | radicals formed | bond dissociation enthalpy (kcal/mol) |
| --- | --- | --- |
| C-H | CS(=O)(=O)c1[c]cc(Cc2ccccc2)s1 + hydrogen atom, [H] | 117.0 |
| C-H | CS(=O)(=O)c1c[c]c(Cc2ccccc2)s1 + hydrogen atom, [H] | 115.9 |
| C-H | CS(=O)(=O)c1ccc(Cc2cc[c]cc2)s1 + hydrogen atom, [H] | 113.1 |
| C-H | CS(=O)(=O)c1ccc(Cc2[c]cccc2)s1 + hydrogen atom, [H] | 112.9 |
| C-H | CS(=O)(=O)c1ccc(Cc2c[c]ccc2)s1 + hydrogen atom, [H] | 112.8 |
| C-H | [CH2]S(=O)(=O)c1ccc(Cc2ccccc2)s1 + hydrogen atom, [H] | 103.8 |
| C-C | CS(=O)(=O)c1cc[c]s1 + benzyl radical, [CH2]c1ccccc1 | 96.1 |
| C-C | [CH2]c1ccc(S(C)(=O)=O)s1 + phenyl radical, [c]1ccccc1 | 88.2 |
| C-S | C[S](=O)=O + [c]1ccc(Cc2ccccc2)s1 | 86.6 |
| C-H | CS(=O)(=O)c1ccc([CH]c2ccccc2)s1 + hydrogen atom, [H] | 80.7 |
| C-S | methyl radical, [CH3] + O=[S](=O)c1ccc(Cc2ccccc2)s1 | 72.4 |